# Bond dissociation enthalpies (calculated, gas phase, 298.15 K, from a machine-learned potential, ±2 kJ/mol)

## O=[N+]([O-])CC#CCc1ccccc1

bond  radicals formed                                      bond dissociation enthalpy (kJ/mol)
C-C   [CH2][N+](=O)[O-] + [C]#CCc1ccccc1                   510.2
C-C   [C]#CC[N+](=O)[O-] + benzyl radical ([CH2]c1ccccc1)  481.9
C-H   O=[N+]([O-])CC#CCc1cc[c]cc1 + hydrogen atom ([H])    472.7
C-H   O=[N+]([O-])CC#CCc1c[c]ccc1 + hydrogen atom ([H])    471.3
C-H   O=[N+]([O-])CC#CCc1[c]cccc1 + hydrogen atom ([H])    470.5
C-C   [CH2]C#CC[N+](=O)[O-] + phenyl radical ([c]1ccccc1)  387.4
C-H   O=[N+]([O-])[CH]C#CCc1ccccc1 + hydrogen atom ([H])   361.5
C-H   O=[N+]([O-])CC#C[CH]c1ccccc1 + hydrogen atom ([H])   333.0
C-N   O=[N+][O-] + [CH2]C#CCc1ccccc1                       195.5

## O=[N+]([O-])CC#Cc1ccc(Cl)cc1

bond  radicals formed                                        bond dissociation enthalpy (kJ/mol)
C-C   [C]#CC[N+](=O)[O-] + Clc1cc[c]cc1                      593.2
C-C   [CH2][N+](=O)[O-] + [C]#Cc1ccc(Cl)cc1                  493.5
C-H   O=[N+]([O-])CC#Cc1c[c]c(Cl)cc1 + hydrogen atom ([H])   480.5
C-H   O=[N+]([O-])CC#Cc1[c]cc(Cl)cc1 + hydrogen atom ([H])   477.8
C-Cl  O=[N+]([O-])CC#Cc1cc[c]cc1 + chlorine atom ([Cl])      405.2
C-H   O=[N+]([O-])[CH]C#Cc1ccc(Cl)cc1 + hydrogen atom ([H])  348.8
C-N   O=[N+][O-] + [CH2]C#Cc1ccc(Cl)cc1                      176.5